# Geometry of CS(=O)(=O)[C@H]1C[C@@H]2CC[C@H]3CC[C@H]3[C@@H]([N+](=O)[O-])[C@@H]2N1, C12H20N2O4S, calculated (gas phase, Å, at the energy minimum)

39
C12H20N2O4S
H -0.308 1.056 4.017
H 1.485 1.979 0.686
H -2.611 0.329 -5.138
S -2.162 0.236 -2.871
C 0.517 0.172 -0.860
H 2.584 0.449 -1.252
H 2.974 -0.151 2.269
C -0.085 -0.898 1.403
C 2.105 0.492 2.123
H 3.192 1.609 0.681
H 2.189 1.168 4.214
C -2.106 -0.407 -4.517
H 2.281 -0.826 -0.097
C 0.293 1.133 3.115
H 0.417 -1.803 1.064
C -0.573 -0.086 0.208
O -2.233 -0.650 2.295
H -1.071 -0.514 -4.830
H 0.680 -1.829 -1.698
C 0.751 -0.187 2.458
O -1.440 1.480 -2.855
N -1.595 -0.876 -0.494
C 0.225 -0.868 -1.945
H -0.987 0.855 0.565
H 0.298 1.151 -1.284
H -2.635 -1.355 -4.549
C 2.202 1.156 0.759
N -1.291 -1.416 2.146
H 2.075 2.533 3.083
O -1.226 -2.545 2.601
H 0.592 -0.556 -2.922
C 1.789 1.497 3.257
H -0.214 1.790 2.411
O -3.528 0.208 -2.426
H 0.940 -0.915 3.250
H -2.549 -0.604 -0.302
C 1.966 0.179 -0.395
H -1.656 -1.967 -2.284
C -1.286 -1.018 -1.887

Rotational constants (GHz): 0.611, 0.235, 0.198